Conformers, calculated (isolated molecules, atoms numbered as in the SMILES, hydrogens last, from a machine-learned potential, ±0.1 kcal/mol)

C=C/C=C\C(=O)OCS(C)(=O)=O:

conformer: shape | energy above the lowest (kcal/mol)
1: C1-C2-C3-C4 180°; C3-C4-C5-O6 -1°; C4-C5-O7-C8 -179°; C5-O7-C8-S9 -97°; O7-C8-S9-C10 68° | 0.00
2: C1-C2-C3-C4 180°; C3-C4-C5-O6 1°; C4-C5-O7-C8 -179°; C5-O7-C8-S9 81°; O7-C8-S9-C10 -99° | 0.39
3: C1-C2-C3-C4 180°; C3-C4-C5-O6 5°; C4-C5-O7-C8 174°; C5-O7-C8-S9 -101°; O7-C8-S9-C10 -62° | 0.66
4: C1-C2-C3-C4 180°; C3-C4-C5-O6 156°; C4-C5-O7-C8 178°; C5-O7-C8-S9 -98°; O7-C8-S9-C10 71° | 0.89
5: C1-C2-C3-C4 180°; C3-C4-C5-O6 4°; C4-C5-O7-C8 -180°; C5-O7-C8-S9 -179°; O7-C8-S9-C10 58° | 1.31

C=C/C=C/C(=O)OCc1ccccc1:

1: C1-C2-C3-C4 179°; C3-C4-C5-O6 -1°; C4-C5-O7-C8 179°; C5-O7-C8-C9 -87°; O7-C8-C9-C10 93° | 0.00
2: C1-C2-C3-C4 -180°; C3-C4-C5-O6 1°; C4-C5-O7-C8 178°; C5-O7-C8-C9 -84°; O7-C8-C9-C10 100° | 0.01
3: C1-C2-C3-C4 180°; C3-C4-C5-O6 176°; C4-C5-O7-C8 177°; C5-O7-C8-C9 -86°; O7-C8-C9-C10 94° | 0.56
4: C1-C2-C3-C4 180°; C3-C4-C5-O6 0°; C4-C5-O7-C8 -180°; C5-O7-C8-C9 180°; O7-C8-C9-C10 -90° | 0.56
5: C1-C2-C3-C4 180°; C3-C4-C5-O6 0°; C4-C5-O7-C8 -179°; C5-O7-C8-C9 179°; O7-C8-C9-C10 -53° | 0.67

C=C/C=C\C(=O)OCc1ccccc1:

1: C1-C2-C3-C4 180°; C3-C4-C5-O6 -1°; C4-C5-O7-C8 177°; C5-O7-C8-C9 -85°; O7-C8-C9-C10 100° | 0.00
2: C1-C2-C3-C4 179°; C3-C4-C5-O6 1°; C4-C5-O7-C8 -179°; C5-O7-C8-C9 88°; O7-C8-C9-C10 86° | 0.00
3: C1-C2-C3-C4 180°; C3-C4-C5-O6 0°; C4-C5-O7-C8 -180°; C5-O7-C8-C9 180°; O7-C8-C9-C10 -89° | 0.52
4: C1-C2-C3-C4 -180°; C3-C4-C5-O6 180°; C4-C5-O7-C8 -180°; C5-O7-C8-C9 180°; O7-C8-C9-C10 -89° | 1.59

C=C/C=C/C(=O)OCc1ccncc1:

1: C1-C2-C3-C4 -179°; C3-C4-C5-O6 1°; C4-C5-O7-C8 -179°; C5-O7-C8-C9 87°; O7-C8-C9-C10 -92° | 0.00
2: C1-C2-C3-C4 -179°; C3-C4-C5-O6 1°; C4-C5-O7-C8 180°; C5-O7-C8-C9 -178°; O7-C8-C9-C10 -160° | 0.31
3: C1-C2-C3-C4 179°; C3-C4-C5-O6 176°; C4-C5-O7-C8 177°; C5-O7-C8-C9 -86°; O7-C8-C9-C10 -84° | 0.58
4: C1-C2-C3-C4 180°; C3-C4-C5-O6 0°; C4-C5-O7-C8 180°; C5-O7-C8-C9 -180°; O7-C8-C9-C10 -89° | 0.67
5: C1-C2-C3-C4 179°; C3-C4-C5-O6 -180°; C4-C5-O7-C8 -180°; C5-O7-C8-C9 -180°; O7-C8-C9-C10 -73° | 1.07